**Conformers of O=C(OCCC[C@@H]1SCC[C@H](C(=O)O)S1)c1nnc(O)[nH]1 (calculated, isolated molecules, atoms numbered as in the SMILES, hydrogens last, from a machine-learned potential, ±0.1 kcal/mol)**

conformer: shape | ΔE (kcal/mol)
1: O1-C2-O3-C4 2°; C2-O3-C4-C5 79°; O3-C4-C5-C6 47°; C4-C5-C6-C7 50°; C5-C6-C7-S8 179°; C6 on C7 equatorial; C12 on C11 equatorial | 0.00
2: O1-C2-O3-C4 5°; C2-O3-C4-C5 171°; O3-C4-C5-C6 -56°; C4-C5-C6-C7 -59°; C5-C6-C7-S8 82°; C6 on C7 equatorial; C12 on C11 equatorial | 0.10
3: O1-C2-O3-C4 1°; C2-O3-C4-C5 -102°; O3-C4-C5-C6 67°; C4-C5-C6-C7 175°; C5-C6-C7-S8 -171°; C6 on C7 equatorial; C12 on C11 equatorial | 1.13
4: O1-C2-O3-C4 1°; C2-O3-C4-C5 85°; O3-C4-C5-C6 174°; C4-C5-C6-C7 68°; C5-C6-C7-S8 -172°; C6 on C7 equatorial; C12 on C11 equatorial | 1.75
5: O1-C2-O3-C4 4°; C2-O3-C4-C5 81°; O3-C4-C5-C6 49°; C4-C5-C6-C7 52°; C5-C6-C7-S8 -176°; C6 on C7 equatorial; C12 on C11 equatorial | 2.11